Conformers of C#Cc1cncnc1N(C)C[C@@H](O)[C@@H]1CCCC[C@@H]1NN (calculated, gas phase, atoms numbered as in the SMILES, hydrogens last, ±0.4 kJ/mol)

conformer	shape	energy above the lowest (kJ/mol)
1	N7-C8-N9-C10 -161°; C8-N9-C11-C12 -94°; N9-C11-C12-O13 59°; C11-C12-O13-H31 14°; C11-C12-C14-C15 176°; C12 on C14 equatorial; N20 on C19 axial; hydrogen bond O13-H···N7 1.94 Å	0.00
2	N7-C8-N9-C10 177°; C8-N9-C11-C12 80°; N9-C11-C12-O13 65°; C11-C12-O13-H31 -170°; C11-C12-C14-C15 -71°; C12 on C14 equatorial; N20 on C19 axial	2.23
3	N7-C8-N9-C10 -163°; C8-N9-C11-C12 84°; N9-C11-C12-O13 -64°; C11-C12-O13-H31 -18°; C11-C12-C14-C15 -179°; C12 on C14 equatorial; N20 on C19 axial; hydrogen bond O13-H···N7 2.00 Å	9.87
4	N7-C8-N9-C10 -160°; C8-N9-C11-C12 -93°; N9-C11-C12-O13 77°; C11-C12-O13-H31 -15°; C11-C12-C14-C15 66°; C12 on C14 equatorial; N20 on C19 axial; hydrogen bond O13-H···N7 1.90 Å	10.08
5	N7-C8-N9-C10 1°; C8-N9-C11-C12 121°; N9-C11-C12-O13 39°; C11-C12-O13-H31 -62°; C11-C12-C14-C15 175°; C12 on C14 equatorial; N20 on C19 axial	10.61